Electron affinities of radicals (computed, isolated molecules, 298.15 K, ±0.6 kcal/mol)

radical	anion	electron affinity (kcal/mol)
CC1=N[N]CC1	CC1=N[N-]CC1	22.2
[CH2]S(=O)(=O)c1cccc(C)c1CO	[CH2-]S(=O)(=O)c1cccc(C)c1CO	60.5
Cc1cccc(S(C)(=O)=O)c1C[O]	Cc1cccc(S(C)(=O)=O)c1C[O-]	63.7
COc1cccc2c1[N]C(C=O)=C2	COc1cccc2cc(C=O)[n-]c12	69.4